# Proton affinities of COc1cccnc1C(C)C, computed (isolated molecules, 298.15 K, from a machine-learned potential, ±2 kJ/mol)

{"ion_formed": "COc1ccc[nH+]c1C(C)C", "atom": "N", "proton_affinity_kj_per_mol": 972.8}
{"ion_formed": "C[OH+]c1cccnc1C(C)C", "atom": "O", "proton_affinity_kj_per_mol": 780.3}